**Deprotonation enthalpies (computed, isolated molecules, 298.15 K, ±0.5 kcal/mol)**

[N-]=[N+]=NC(=O)Cc1ccc(C(F)(F)F)cc1

| ion formed | atom | deprotonation enthalpy (kcal/mol) |
| --- | --- | --- |
| [N-]=[N+]=NC(=O)[CH-]c1ccc(C(F)(F)F)cc1 | C | 331.3 |

[N-]=[N+]=NC(=O)Cc1ccc(N)cc1

| ion formed | atom | deprotonation enthalpy (kcal/mol) |
| --- | --- | --- |
| [N-]=[N+]=NC(=O)[CH-]c1ccc(N)cc1 | C | 343.7 |
| [N-]=[N+]=NC(=O)Cc1ccc([NH-])cc1 | N | 360.4 |

[N-]=[N+]=NC(=O)Cc1ccc([N+](=O)[O-])cc1

| ion formed | atom | deprotonation enthalpy (kcal/mol) |
| --- | --- | --- |
| [N-]=[N+]=NC(=O)[CH-]c1ccc([N+](=O)[O-])cc1 | C | 324.6 |

C#CCC(=O)NC

| ion formed | atom | deprotonation enthalpy (kcal/mol) |
| --- | --- | --- |
| C#C[CH-]C(=O)NC | C | 357.2 |
| C#CCC(=O)[N-]C | N | 358.6 |
| [C-]#CCC(=O)NC | C | 367.5 |

C#CCC(=O)NCC

| ion formed | atom | deprotonation enthalpy (kcal/mol) |
| --- | --- | --- |
| C#C[CH-]C(=O)NCC | C | 356.7 |
| C#CCC(=O)[N-]CC | N | 358.4 |
| [C-]#CCC(=O)NCC | C | 367.5 |

C#CCC(=O)NCC#N

| ion formed | atom | deprotonation enthalpy (kcal/mol) |
| --- | --- | --- |
| C#CCC(=O)[N-]CC#N | N | 341.5 |
| C#C[CH-]C(=O)NCC#N | C | 345.7 |
| C#CCC(=O)N[CH-]C#N | C | 357.9 |
| [C-]#CCC(=O)NCC#N | C | 360.8 |

C#CCC(=O)NCC(=O)OC

| ion formed | atom | deprotonation enthalpy (kcal/mol) |
| --- | --- | --- |
| C#CCC(=O)[N-]CC(=O)OC | N | 353.8 |
| C#C[CH-]C(=O)NCC(=O)OC | C | 355.2 |
| C#CCC(=O)N[CH-]C(=O)OC | C | 360.1 |
| [C-]#CCC(=O)NCC(=O)OC | C | 368.1 |

C#CCC(=O)NCC(C)(C)C

| ion formed | atom | deprotonation enthalpy (kcal/mol) |
| --- | --- | --- |
| C#C[CH-]C(=O)NCC(C)(C)C | C | 355.4 |
| C#CCC(=O)[N-]CC(C)(C)C | N | 356.2 |
| [C-]#CCC(=O)NCC(C)(C)C | C | 366.2 |

C#CCC(=O)NCC(C)=O

| ion formed | atom | deprotonation enthalpy (kcal/mol) |
| --- | --- | --- |
| C#CCC(=O)[N-]CC(C)=O | N | 349.2 |
| C#C[CH-]C(=O)NCC(C)=O | C | 350.2 |
| C#CCC(=O)N[CH-]C(C)=O | C | 352.1 |
| C#CCC(=O)NCC([CH2-])=O | C | 355.7 |
| [C-]#CCC(=O)NCC(C)=O | C | 363.5 |

C#CCC(=O)NCC(C)C

| ion formed | atom | deprotonation enthalpy (kcal/mol) |
| --- | --- | --- |
| C#C[CH-]C(=O)NCC(C)C | C | 356.1 |
| C#CCC(=O)[N-]CC(C)C | N | 356.7 |
| [C-]#CCC(=O)NCC(C)C | C | 366.7 |

C#CCC(=O)NCC1CC1

| ion formed | atom | deprotonation enthalpy (kcal/mol) |
| --- | --- | --- |
| C#CCC(=O)[N-]CC1CC1 | N | 356.0 |
| C#C[CH-]C(=O)NCC1CC1 | C | 356.3 |
| [C-]#CCC(=O)NCC1CC1 | C | 367.1 |

C#CCC(=O)NCC=C

| ion formed | atom | deprotonation enthalpy (kcal/mol) |
| --- | --- | --- |
| C#C[CH-]C(=O)NCC=C | C | 355.0 |
| C#CCC(=O)[N-]CC=C | N | 355.3 |
| [C-]#CCC(=O)NCC=C | C | 366.1 |